## Enthalpies of isomers of C5H7ClS (calculated, gas phase, 298.15 K, machine-learned potential, ±1.4 kJ/mol)

| isomer | relative enthalpy (kJ/mol) |
| --- | --- |
| SC1=CCC[C@@H]1Cl | 0.0 |
| CS[C@@H]1C=C1CCl | 217.7 |
| S[C@@H]1C=C(CCl)C1 | 108.8 |
| S[C@@H]1[C@@H]2[C@H](CCl)[C@H]12 | 197.3 |
| CS[C@@H]1[C@H]2[C@@H](Cl)[C@@H]12 | 189.9 |
| CSC1=C[C@@H]1CCl | 199.2 |